## Bonds broken and formed (calculated, gas phase, 298.15 K, bond dissociation enthalpies in kcal/mol, ±0.5 kcal/mol)

COc1cc(Br)on1 + ClCl -> ClCOc1cc(Br)on1 + Cl: ΔH -27.7 kcal/mol
  broken: C-H in COc1cc(Br)on1 100.0, Cl-Cl in ClCl 57.8
  formed: C-Cl in ClCOc1cc(Br)on1 82.5, H-Cl in Cl 103.0

O=C(O)C(O)C(=O)O + Br -> O=C(O)Br + O=C(O)CO: ΔH 9.9 kcal/mol
  broken: C-C in O=C(O)C(O)C(=O)O 75.9, Br-H in Br 87.2
  formed: C-Br in O=C(O)Br 68.8, C-H in O=C(O)CO 84.4